# Deprotonation enthalpies of CC(=O)CNS(=O)(=O)Cc1ccccc1 (calculated, gas phase, 298.15 K, machine-learned potential, ±0.6 kcal/mol)

ion formed,atom,deprotonation enthalpy (kcal/mol)
CC(=O)C[N-]S(=O)(=O)Cc1ccccc1,N,339.2
CC(=O)[CH-]NS(=O)(=O)Cc1ccccc1,C,343.2
[CH2-]C(=O)CNS(=O)(=O)Cc1ccccc1,C,348.5
CC(=O)CNS(=O)(=O)[CH-]c1ccccc1,C,350.6